**Calculated reaction energies (gas phase, 298.15 K, ±0.03 eV)**

{"reaction": "CC(C)(C)c1ncc(C2CC2)cn1 + [H][H] ⇌ CC(C)c1cnc(C(C)(C)C)nc1", "type": "opening of the three-membered ring with hydrogen", "heat_of_reaction_ev": -1.597}
{"reaction": "CC(C)(C)c1ncc(C2CC2)cn1 + ClCl ⇌ CC(C)(CCl)c1ncc(C2CC2)cn1 + Cl", "type": "chlorination of a saturated carbon", "heat_of_reaction_ev": -1.257}
{"reaction": "CC(C)(C)c1ncc(C2CC2)cn1 + ClCl ⇌ CC(C)(C)c1ncc(C2CC2Cl)cn1 + Cl", "type": "chlorination of a saturated carbon", "heat_of_reaction_ev": -1.173}
{"reaction": "CC(C)(C)c1ncc(C2CC2)cn1 + C ⇌ CC(C)C + Cc1ncc(C2CC2)cn1", "type": "exchange of groups with methane", "heat_of_reaction_ev": 0.166}
{"reaction": "CC(C)(C)c1ncc(C=O)cn1 + C ⇌ C=O + Cc1cnc(C(C)(C)C)nc1", "type": "exchange of groups with methane", "heat_of_reaction_ev": 0.447}
{"reaction": "CC(C)(C)c1ncc(C=O)cn1 + CO ⇌ COC(O)c1cnc(C(C)(C)C)nc1", "type": "addition of methanol to the carbonyl group", "heat_of_reaction_ev": -0.419}
{"reaction": "CC(C)(C)c1ncc(C=O)cn1 + NO ⇌ CC(C)(C)c1ncc(C=NO)cn1 + O", "type": "oxime formation", "heat_of_reaction_ev": -0.585}
{"reaction": "CC(C)(C)c1ncc(C=O)cn1 + CN ⇌ CN=Cc1cnc(C(C)(C)C)nc1 + O", "type": "imine formation with methylamine", "heat_of_reaction_ev": -0.279}
{"reaction": "CC(C)(C)c1ncc(Cl)cn1 + ClCl ⇌ CC(C)(CCl)c1ncc(Cl)cn1 + Cl", "type": "chlorination of a saturated carbon", "heat_of_reaction_ev": -1.270}
{"reaction": "CC(C)(C)c1ncc(Cl)cn1 + C ⇌ CC(C)C + Cc1ncc(Cl)cn1", "type": "exchange of groups with methane", "heat_of_reaction_ev": 0.166}
{"reaction": "CC(C)(C)c1ncc(Cl)cn1 + O[N+](=O)[O-] ⇌ CC(C)(C)c1ncc(Cl)c([N+](=O)[O-])n1 + O", "type": "nitration of the aromatic ring with nitric acid", "heat_of_reaction_ev": -0.986}
{"reaction": "CC(C)(C)c1ncc(Cl)cn1 + ClCl ⇌ CC(C)(C)c1ncc(Cl)c(Cl)n1 + Cl", "type": "chlorination of the aromatic ring", "heat_of_reaction_ev": -1.281}
{"reaction": "CC(C)(C)c1ncc(F)cn1 + O[N+](=O)[O-] ⇌ CC(C)(C)c1ncc(F)c([N+](=O)[O-])n1 + O", "type": "nitration of the aromatic ring with nitric acid", "heat_of_reaction_ev": -0.953}
{"reaction": "CC(C)(C)c1ncc(F)cn1 + C ⇌ CC + CC(C)c1ncc(F)cn1", "type": "exchange of groups with methane", "heat_of_reaction_ev": 0.181}
{"reaction": "CC(C)(C)c1ncc(F)cn1 + ClCl ⇌ CC(C)(CCl)c1ncc(F)cn1 + Cl", "type": "chlorination of a saturated carbon", "heat_of_reaction_ev": -1.272}
{"reaction": "CC(C)(C)c1ncc(F)cn1 + ClCl ⇌ CC(C)(C)c1ncc(F)c(Cl)n1 + Cl", "type": "chlorination of the aromatic ring", "heat_of_reaction_ev": -1.267}